# Computed conformers of C=C(C)C(O)(O)Cc1ccco1 (gas phase, atoms numbered as in the SMILES, hydrogens last, from a machine-learned potential, ±0.004 eV)

| conformer | shape | energy above the lowest (eV) |
| --- | --- | --- |
| 1 | C1-C2-C4-O5 122°; C2-C4-O5-H18 -64°; C2-C4-O6-H19 -169°; C2-C4-C7-C8 -176°; C4-C7-C8-C9 115° | 0.000 |
| 2 | C1-C2-C4-O5 19°; C2-C4-O5-H18 50°; C2-C4-O6-H19 -175°; C2-C4-C7-C8 54°; C4-C7-C8-C9 79° | 0.017 |
| 3 | C1-C2-C4-O5 -150°; C2-C4-O5-H18 -174°; C2-C4-O6-H19 -55°; C2-C4-C7-C8 57°; C4-C7-C8-C9 -104° | 0.028 |
| 4 | C1-C2-C4-O5 -123°; C2-C4-O5-H18 169°; C2-C4-O6-H19 66°; C2-C4-C7-C8 177°; C4-C7-C8-C9 -115° | 0.062 |